## Computed bond strengths (isolated molecules, 298.15 K, some bonds left out, from a machine-learned potential, ±0.02 eV)

### CCCC(=O)NCC(C)C

| bond | radicals formed | bond dissociation enthalpy (eV) |
| --- | --- | --- |
| C-C | [CH2]NC(=O)CCC + isopropyl radical, C[CH]C | 3.566 |
| C-C | ethyl radical, [CH2]C + [CH2]C(=O)NCC(C)C | 3.722 |
| C-C | [CH2]CC + CC(C)CN[C]=O | 3.812 |
| C-C | C[CH]CNC(=O)CCC + methyl radical, [CH3] | 3.890 |
| C-C | methyl radical, [CH3] + [CH2]CC(=O)NCC(C)C | 3.911 |
| C-H | CC[CH]C(=O)NCC(C)C + hydrogen atom, [H] | 4.096 |
| C-H | CCCC(=O)N[CH]C(C)C + hydrogen atom, [H] | 4.097 |
| C-N | CCC[C]=O + CC(C)C[NH] | 4.191 |
| C-N | CCCC([NH])=O + [CH2]C(C)C | 4.194 |
| C-H | CCCC(=O)NC[C](C)C + hydrogen atom, [H] | 4.220 |
| C-H | C[CH]CC(=O)NCC(C)C + hydrogen atom, [H] | 4.311 |
| C-H | [CH2]CCC(=O)NCC(C)C + hydrogen atom, [H] | 4.408 |
| C-H | [CH2]C(C)CNC(=O)CCC + hydrogen atom, [H] | 4.417 |
| N-H | CCCC(=O)[N]CC(C)C + hydrogen atom, [H] | 4.652 |

### O=C(O)c1c[nH]c(C(=O)O)n1

| bond | radicals formed | bond dissociation enthalpy (eV) |
| --- | --- | --- |
| N-H | O=C(O)C1=C[N]C(C(=O)O)=N1 + hydrogen atom, [H] | 4.588 |
| C-O | O=[C]c1c[nH]c(C(=O)O)n1 + hydroxyl radical, [OH] | 4.767 |
| O-H | [O]C(=O)c1c[nH]c(C(=O)O)n1 + hydrogen atom, [H] | 4.804 |
| C-C | O=[C]O + O=C(O)c1n[c]c[nH]1 | 4.818 |
| C-C | O=C(O)c1c[nH][c]n1 + O=[C]O | 4.834 |
| C-O | O=[C]c1nc(C(=O)O)c[nH]1 + hydroxyl radical, [OH] | 4.836 |
| O-H | [O]C(=O)c1nc(C(=O)O)c[nH]1 + hydrogen atom, [H] | 4.918 |
| C-H | O=C(O)c1[c][nH]c(C(=O)O)n1 + hydrogen atom, [H] | 5.311 |

### CCC1CCNS1

| bond | radicals formed | bond dissociation enthalpy (eV) |
| --- | --- | --- |
| N-H | CCC1CC[N]S1 + hydrogen atom, [H] | 3.424 |
| C-C | ethyl radical, [CH2]C + [CH]1CCNS1 | 3.520 |
| C-C | methyl radical, [CH3] + [CH2]C1CCNS1 | 3.824 |
| C-H | CC[C]1CCNS1 + hydrogen atom, [H] | 3.982 |
| C-H | CCC1C[CH]NS1 + hydrogen atom, [H] | 4.127 |
| C-H | C[CH]C1CCNS1 + hydrogen atom, [H] | 4.206 |
| C-H | CCC1[CH]CNS1 + hydrogen atom, [H] | 4.262 |
| C-H | [CH2]CC1CCNS1 + hydrogen atom, [H] | 4.408 |

### c1cc(C2CS2)ccn1

| bond | radicals formed | bond dissociation enthalpy (eV) |
| --- | --- | --- |
| C-H | c1cc([C]2CS2)ccn1 + hydrogen atom, [H] | 3.949 |
| C-H | [CH]1SC1c1ccncc1 + hydrogen atom, [H] | 4.307 |
| C-C | [c]1ccncc1 + [CH]1CS1 | 4.489 |
| C-H | [c]1cc(C2CS2)ccn1 + hydrogen atom, [H] | 4.652 |
| C-H | [c]1cnccc1C1CS1 + hydrogen atom, [H] | 4.841 |

### CCNC(=O)OCC(C)(C)C

| bond | radicals formed | bond dissociation enthalpy (eV) |
| --- | --- | --- |
| C-C | methyl radical, [CH3] + [CH2]NC(=O)OCC(C)(C)C | 3.646 |
| C-C | [CH2]OC(=O)NCC + tert-butyl radical, C[C](C)C | 3.779 |
| C-C | CCNC(=O)OC[C](C)C + methyl radical, [CH3] | 3.801 |
| C-O | CCNC([O])=O + [CH2]C(C)(C)C | 3.922 |
| C-H | C[CH]NC(=O)OCC(C)(C)C + hydrogen atom, [H] | 4.053 |
| C-N | ethyl radical, [CH2]C + CC(C)(C)COC([NH])=O | 4.149 |
| C-H | CCNC(=O)O[CH]C(C)(C)C + hydrogen atom, [H] | 4.271 |
| C-O | CCN[C]=O + CC(C)(C)C[O] | 4.276 |
| C-N | CC[NH] + CC(C)(C)CO[C]=O | 4.389 |
| C-H | [CH2]C(C)(C)COC(=O)NCC + hydrogen atom, [H] | 4.442 |
| C-H | [CH2]CNC(=O)OCC(C)(C)C + hydrogen atom, [H] | 4.443 |
| N-H | CC[N]C(=O)OCC(C)(C)C + hydrogen atom, [H] | 4.645 |

### N#Cc1cnc(OC(=O)C2CCCC(F)N2)[nH]1

| bond | radicals formed | bond dissociation enthalpy (eV) |
| --- | --- | --- |
| C-O | N#Cc1cnc([O])[nH]1 + O=[C]C1CCCC(F)N1 | 2.924 |
| C-C | N#Cc1cnc(O[C]=O)[nH]1 + FC1CCC[CH]N1 | 3.917 |
| N-H | N#CC1=CN=C(OC(=O)C2CCCC(F)N2)[N]1 + hydrogen atom, [H] | 4.166 |
| C-H | N#Cc1cnc(OC(=O)C2CCC[C](F)N2)[nH]1 + hydrogen atom, [H] | 4.293 |
| C-H | N#Cc1cnc(OC(=O)C2C[CH]CC(F)N2)[nH]1 + hydrogen atom, [H] | 4.332 |
| C-H | N#Cc1cnc(OC(=O)C2CC[CH]C(F)N2)[nH]1 + hydrogen atom, [H] | 4.380 |
| C-H | N#Cc1cnc(OC(=O)C2[CH]CCC(F)N2)[nH]1 + hydrogen atom, [H] | 4.394 |
| N-H | N#Cc1cnc(OC(=O)C2CCCC(F)[N]2)[nH]1 + hydrogen atom, [H] | 4.414 |
| C-O | N#Cc1cn[c][nH]1 + [O]C(=O)C1CCCC(F)N1 | 4.682 |
| C-F | N#Cc1cnc(OC(=O)C2CCC[CH]N2)[nH]1 + fluorine atom, [F] | 4.997 |
| C-H | N#Cc1[c]nc(OC(=O)C2CCCC(F)N2)[nH]1 + hydrogen atom, [H] | 5.154 |
| C-C | [C]#N + O=C(Oc1nc[c][nH]1)C1CCCC(F)N1 | 6.098 |

### C=CC(C=O)CC(=O)O

| bond | radicals formed | bond dissociation enthalpy (eV) |
| --- | --- | --- |
| C-C | C=C[CH]C=O + [CH2]C(=O)O | 2.876 |
| C-C | C=C[CH]CC(=O)O + formyl radical, [CH]=O | 2.983 |
| C-H | C=C[C](C=O)CC(=O)O + hydrogen atom, [H] | 3.478 |
| C-H | C=CC([C]=O)CC(=O)O + hydrogen atom, [H] | 3.942 |
| C-C | vinyl radical, [CH]=C + O=C[CH]CC(=O)O | 3.961 |
| C-C | [CH2]C(C=C)C=O + O=[C]O | 4.075 |
| C-H | C=CC([CH]C(=O)O)C=O + hydrogen atom, [H] | 4.167 |
| C-H | C=[C]C(C=O)CC(=O)O + hydrogen atom, [H] | 4.696 |
| C-O | C=CC(C=O)C[C]=O + hydroxyl radical, [OH] | 4.774 |
| O-H | C=CC(C=O)CC([O])=O + hydrogen atom, [H] | 4.793 |
| C-H | [CH]=CC(C=O)CC(=O)O + hydrogen atom, [H] | 4.835 |

### O=C(O)CC(=O)OC(=O)O

| bond | radicals formed | bond dissociation enthalpy (eV) |
| --- | --- | --- |
| C-C | O=[C]O + [CH2]C(=O)OC(=O)O | 3.681 |
| C-C | [CH2]C(=O)O + O=[C]OC(=O)O | 3.740 |
| C-O | O=[C]CC(=O)O + [O]C(=O)O | 4.008 |
| C-O | [O]C(=O)CC(=O)O + O=[C]O | 4.114 |
| C-H | O=C(O)[CH]C(=O)OC(=O)O + hydrogen atom, [H] | 4.196 |
| C-O | O=[C]CC(=O)OC(=O)O + hydroxyl radical, [OH] | 4.758 |
| C-O | O=[C]OC(=O)CC(=O)O + hydroxyl radical, [OH] | 4.814 |
| O-H | [O]C(=O)CC(=O)OC(=O)O + hydrogen atom, [H] | 4.863 |
| O-H | [O]C(=O)OC(=O)CC(=O)O + hydrogen atom, [H] | 4.886 |